Computed tautomeric equilibria (gas phase, 298.15 K, from a machine-learned potential, ±2 kJ/mol)

tautomer A	tautomer B	ΔH (A to B) (kJ/mol)	ΔG (A to B) (kJ/mol)	B at equilibrium (%)
COC(O)=CC(=O)COC(C)=O	COC(=O)CC(O)=COC(C)=O	12	8	5
COC(O)=CC(=O)COC(C)=O	COC(=O)CC(=O)COC(C)=O	-29	-31	>99
COC(O)=CC(=O)COC(C)=O	COC(O)=CC(O)=COC(C)=O	90	88	<1
COC(O)=CC(=O)COC(C)=O	C=C(O)OCC(=O)C=C(O)OC	114	116	<1